Enthalpies of isomers (calculated, gas phase, 298.15 K, from a machine-learned potential, ±0.3 kcal/mol):

C11H12O2S

| isomer | enthalpy above the lowest of these (kcal/mol) |
| --- | --- |
| CS[C@@H]1C[C@@H](c2ccccc2)C(=O)O1 | 0.0 |
| CS[C@@H]1C[C@H](c2ccccc2)C(=O)O1 | 0.8 |

C4H8O4S

| isomer | enthalpy above the lowest of these (kcal/mol) |
| --- | --- |
| CC(=O)OC(O)(O)CS | 0.0 |
| CSCOC(=O)C(O)O | 20.5 |
| O=C(OCS)[C@@H](O)CO | 22.4 |
| C/C=C/COS(=O)(=O)O | 32.9 |
| CS(=O)(=O)OC[C@@H]1CO1 | 55.7 |